Bond strengths, calculated (isolated molecules, 298.15 K, some bonds left out, ±0.03 eV)

CC(c1cnoc1)c1ccncc1OC(F)(F)F:

bond: radicals formed | bond dissociation enthalpy (eV)
C-C: [CH3] + FC(F)(F)Oc1cnccc1[CH]c1cnoc1 | 3.169
C-C: C[CH]c1ccncc1OC(F)(F)F + [c]1cnoc1 | 4.264
C-C: C[CH]c1cnoc1 + FC(F)(F)Oc1[c]ccnc1 | 4.032
C-O: CC(c1[c]cncc1)c1cnoc1 + [O]C(F)(F)F | 4.761
C-O: CC(c1cnoc1)c1ccncc1[O] + F[C](F)F | 3.467
C-F: CC(c1cnoc1)c1ccncc1O[C](F)F + [F] | 5.543
C-H: [CH2]C(c1cnoc1)c1ccncc1OC(F)(F)F + [H] | 4.478
C-H: C[C](c1cnoc1)c1ccncc1OC(F)(F)F + [H] | 3.657
C-H: CC(c1[c]noc1)c1ccncc1OC(F)(F)F + [H] | 5.083
C-H: CC(c1[c]onc1)c1ccncc1OC(F)(F)F + [H] | 5.142
C-H: CC(c1cnoc1)c1[c]cncc1OC(F)(F)F + [H] | 4.924
C-H: CC(c1cnoc1)c1c[c]ncc1OC(F)(F)F + [H] | 4.705
C-H: CC(c1cnoc1)c1ccn[c]c1OC(F)(F)F + [H] | 4.695

CC(c1nc(C(N)=O)no1)c1nonc1C(F)(F)F:

C-C: [CH3] + NC(=O)c1noc([CH]c2nonc2C(F)(F)F)n1 | 3.402
C-C: CC(c1n[c]no1)c1nonc1C(F)(F)F + N[C]=O | 4.567
C-N: CC(c1nc([C]=O)no1)c1nonc1C(F)(F)F + [NH2] | 4.492
C-C: C[CH]c1nc(C(N)=O)no1 + FC(F)(F)c1[c]non1 | 4.295
C-C: CC(c1[c]non1)c1nc(C(N)=O)no1 + F[C](F)F | 4.846
C-F: CC(c1nc(C(N)=O)no1)c1nonc1[C](F)F + [F] | 5.192
C-H: [CH2]C(c1nc(C(N)=O)no1)c1nonc1C(F)(F)F + [H] | 4.509
C-H: C[C](c1nc(C(N)=O)no1)c1nonc1C(F)(F)F + [H] | 3.707
N-H: CC(c1nc(C([NH])=O)no1)c1nonc1C(F)(F)F + [H] | 5.030

CC(c1nc(Cl)c([N+](=O)[O-])o1)c1c(C(=O)O)ccc2snnc12:

C-C: [CH3] + O=C(O)c1ccc2snnc2c1[CH]c1nc(Cl)c([N+](=O)[O-])o1 | 3.222
C-C: C[CH]c1c(C(=O)O)ccc2snnc12 + O=[N+]([O-])c1o[c]nc1Cl | 4.435
C-Cl: CC(c1n[c]c([N+](=O)[O-])o1)c1c(C(=O)O)ccc2snnc12 + [Cl] | 4.334
C-C: C[CH]c1nc(Cl)c([N+](=O)[O-])o1 + O=C(O)c1[c]c2nnsc2cc1 | 3.884
C-C: CC(c1nc(Cl)c([N+](=O)[O-])o1)c1[c]ccc2snnc12 + O=[C]O | 4.546
C-O: CC(c1nc(Cl)c([N+](=O)[O-])o1)c1c([C]=O)ccc2snnc12 + [OH] | 4.683
C-H: [CH2]C(c1nc(Cl)c([N+](=O)[O-])o1)c1c(C(=O)O)ccc2snnc12 + [H] | 4.475
C-H: C[C](c1nc(Cl)c([N+](=O)[O-])o1)c1c(C(=O)O)ccc2snnc12 + [H] | 3.606
O-H: CC(c1nc(Cl)c([N+](=O)[O-])o1)c1c(C([O])=O)ccc2snnc12 + [H] | 4.760
C-H: CC(c1nc(Cl)c([N+](=O)[O-])o1)c1c(C(=O)O)[c]cc2snnc12 + [H] | 4.939
C-H: CC(c1nc(Cl)c([N+](=O)[O-])o1)c1c(C(=O)O)c[c]c2snnc12 + [H] | 4.958

CC(c1nc(NN)no1)C1CCC(Sc2cc[nH]n2)C1:

C-C: [CH3] + NNc1noc([CH]C2CCC(Sc3cc[nH]n3)C2)n1 | 3.647
C-C: C[CH]C1CCC(Sc2cc[nH]n2)C1 + NNc1n[c]on1 | 5.029
C-N: CC(c1n[c]no1)C1CCC(Sc2cc[nH]n2)C1 + [NH]N | 4.141
N-N: CC(c1nc([NH])no1)C1CCC(Sc2cc[nH]n2)C1 + [NH2] | 2.602
C-C: C[CH]c1nc(NN)no1 + [CH]1CCC(Sc2cc[nH]n2)C1 | 3.460
C-S: CC(c1nc(NN)no1)C1C[CH]CC1 + [S]c1cc[nH]n1 | 3.069
C-S: CC(c1nc(NN)no1)C1CCC([S])C1 + [c]1cc[nH]n1 | 4.183
C-H: [CH2]C(c1nc(NN)no1)C1CCC(Sc2cc[nH]n2)C1 + [H] | 4.455
C-H: C[C](c1nc(NN)no1)C1CCC(Sc2cc[nH]n2)C1 + [H] | 4.025
N-H: CC(c1nc([N]N)no1)C1CCC(Sc2cc[nH]n2)C1 + [H] | 3.572
N-H: CC(c1nc(N[NH])no1)C1CCC(Sc2cc[nH]n2)C1 + [H] | 3.626
C-H: CC([C]1CCC(Sc2cc[nH]n2)C1)c1nc(NN)no1 + [H] | 4.129
C-H: CC(c1nc(NN)no1)C1[CH]CC(Sc2cc[nH]n2)C1 + [H] | 4.266
C-H: CC(c1nc(NN)no1)C1C[CH]C(Sc2cc[nH]n2)C1 + [H] | 4.172
C-H: CC(c1nc(NN)no1)C1CC[C](Sc2cc[nH]n2)C1 + [H] | 4.060
C-H: CC(c1nc(NN)no1)C1CCC(Sc2[c]c[nH]n2)C1 + [H] | 5.260
C-H: CC(c1nc(NN)no1)C1CCC(Sc2c[c][nH]n2)C1 + [H] | 5.161
N-H: CC(c1nc(NN)no1)C1CCC(SC2=N[N]C=C2)C1 + [H] | 4.278
C-H: CC(c1nc(NN)no1)C1[CH]C(Sc2cc[nH]n2)CC1 + [H] | 4.204

CC(c1nc(OCCC=O)n[nH]1)c1ncnc2ncnnc12:

C-C: [CH3] + O=CCCOc1n[nH]c([CH]c2ncnc3ncnnc23)n1 | 2.958
C-O: CC(c1n[c]n[nH]1)c1ncnc2ncnnc12 + [O]CCC=O | 4.819
C-O: CC(c1nc([O])n[nH]1)c1ncnc2ncnnc12 + [CH2]CC=O | 2.980
C-C: [CH2]Oc1n[nH]c(C(C)c2ncnc3ncnnc23)n1 + [CH2]C=O | 3.571
C-C: [CH2]COc1n[nH]c(C(C)c2ncnc3ncnnc23)n1 + [CH]=O | 3.643
C-C: C[CH]c1nc(OCCC=O)n[nH]1 + [c]1ncnc2ncnnc12 | 3.904
C-H: [CH2]C(c1nc(OCCC=O)n[nH]1)c1ncnc2ncnnc12 + [H] | 4.486
C-H: C[C](c1nc(OCCC=O)n[nH]1)c1ncnc2ncnnc12 + [H] | 3.438
C-H: CC(c1nc(O[CH]CC=O)n[nH]1)c1ncnc2ncnnc12 + [H] | 4.243
C-H: CC(c1nc(OC[CH]C=O)n[nH]1)c1ncnc2ncnnc12 + [H] | 4.003
C-H: CC(c1nc(OCC[C]=O)n[nH]1)c1ncnc2ncnnc12 + [H] | 3.881
N-H: CC(C1=NC(OCCC=O)=N[N]1)c1ncnc2ncnnc12 + [H] | 4.184
C-H: CC(c1nc(OCCC=O)n[nH]1)c1n[c]nc2ncnnc12 + [H] | 4.738
C-H: CC(c1nc(OCCC=O)n[nH]1)c1ncnc2n[c]nnc12 + [H] | 4.795

CC(c1nccc(C(=O)O)n1)c1snc2c1CC(CC=O)CC2:

C-C: [CH3] + O=CCC1CCc2nsc([CH]c3nccc(C(=O)O)n3)c2C1 | 2.984
C-C: C[CH]c1snc2c1CC(CC=O)CC2 + O=C(O)c1ccn[c]n1 | 3.900
C-C: CC(c1n[c]ccn1)c1snc2c1CC(CC=O)CC2 + O=[C]O | 4.343
C-O: CC(c1nccc([C]=O)n1)c1snc2c1CC(CC=O)CC2 + [OH] | 4.898
C-C: C[CH]c1nccc(C(=O)O)n1 + O=CCC1CCc2ns[c]c2C1 | 4.164
C-C: CC(c1nccc(C(=O)O)n1)c1snc2c1C[CH]CC2 + [CH2]C=O | 3.590
C-C: [CH2]C1CCc2nsc(C(C)c3nccc(C(=O)O)n3)c2C1 + [CH]=O | 3.681
C-H: [CH2]C(c1nccc(C(=O)O)n1)c1snc2c1CC(CC=O)CC2 + [H] | 4.445
C-H: C[C](c1nccc(C(=O)O)n1)c1snc2c1CC(CC=O)CC2 + [H] | 3.659
C-H: CC(c1n[c]cc(C(=O)O)n1)c1snc2c1CC(CC=O)CC2 + [H] | 4.656
C-H: CC(c1nc[c]c(C(=O)O)n1)c1snc2c1CC(CC=O)CC2 + [H] | 5.087
O-H: CC(c1nccc(C([O])=O)n1)c1snc2c1CC(CC=O)CC2 + [H] | 4.850
C-H: CC(c1nccc(C(=O)O)n1)c1snc2c1[CH]C(CC=O)CC2 + [H] | 3.810
C-H: CC(c1nccc(C(=O)O)n1)c1snc2c1C[C](CC=O)CC2 + [H] | 4.283
C-H: CC(c1nccc(C(=O)O)n1)c1snc2c1CC([CH]C=O)CC2 + [H] | 3.972
C-H: CC(c1nccc(C(=O)O)n1)c1snc2c1CC(C[C]=O)CC2 + [H] | 3.877
C-H: CC(c1nccc(C(=O)O)n1)c1snc2c1CC(CC=O)[CH]C2 + [H] | 4.302
C-H: CC(c1nccc(C(=O)O)n1)c1snc2c1CC(CC=O)C[CH]2 + [H] | 3.803

CC(c1nccc(CN)c1CNC#N)C(F)Br:

C-C: [CH3] + N#CNCc1c(CN)ccnc1[CH]C(F)Br | 3.423
C-C: C[CH]C(F)Br + N#CNCc1[c]nccc1CN | 4.128
C-C: CC(c1ncc[c]c1CNC#N)C(F)Br + [CH2]N | 4.194
C-N: [CH2]c1ccnc(C(C)C(F)Br)c1CNC#N + [NH2] | 3.280
C-C: CC(c1[c]c(CN)ccn1)C(F)Br + [CH2]NC#N | 4.294
C-N: [CH2]c1c(CN)ccnc1C(C)C(F)Br + N#C[NH] | 2.940
C-N: CC(c1nccc(CN)c1C[NH])C(F)Br + [C]#N | 4.968
C-C: C[CH]c1nccc(CN)c1CNC#N + F[CH]Br | 3.467
C-F: CC([CH]Br)c1nccc(CN)c1CNC#N + [F] | 4.854
C-Br: CC([CH]F)c1nccc(CN)c1CNC#N + [Br] | 3.086
C-H: [CH2]C(c1nccc(CN)c1CNC#N)C(F)Br + [H] | 4.398
C-H: C[C](c1nccc(CN)c1CNC#N)C(F)Br + [H] | 3.900
C-H: CC(c1n[c]cc(CN)c1CNC#N)C(F)Br + [H] | 4.662
C-H: CC(c1nc[c]c(CN)c1CNC#N)C(F)Br + [H] | 4.920
C-H: CC(c1nccc([CH]N)c1CNC#N)C(F)Br + [H] | 3.497
N-H: CC(c1nccc(C[NH])c1CNC#N)C(F)Br + [H] | 4.386
C-H: CC(c1nccc(CN)c1[CH]NC#N)C(F)Br + [H] | 3.616
N-H: CC(c1nccc(CN)c1C[N]C#N)C(F)Br + [H] | 4.035
C-H: CC([C](F)Br)c1nccc(CN)c1CNC#N + [H] | 4.347